Proton affinities (calculated, isolated molecules, 298.15 K, ±1.9 kJ/mol)

**NCc1cc(S)[nH]n1**

| ion formed | atom | proton affinity (kJ/mol) |
| --- | --- | --- |
| [NH3+]Cc1cc(S)[nH]n1 | N | 938 |
| NCc1cc(S)[nH][nH+]1 | N | 934 |
| NCc1cc([SH2+])[nH]n1 | S | 753 |

**CS(=O)NCC(=O)O**

| ion formed | atom | proton affinity (kJ/mol) |
| --- | --- | --- |
| CS(=[OH+])NCC(=O)O | O | 905 |